**Computed proton affinities (isolated molecules, 298.15 K, ±2 kJ/mol)**

CC(=O)NN(C(=O)O)c1ccccc1:

ion formed,atom,proton affinity (kJ/mol)
CC(=[OH+])NN(C(=O)O)c1ccccc1,O,881.4

CC(=O)NN(Cl)C(=O)O:

ion formed,atom,proton affinity (kJ/mol)
CC(=[OH+])NN(Cl)C(=O)O,O,849.0
CC(=O)NN(Cl)C(O)=[OH+],O,824.3

CC(=O)ON(C(=O)O)C(F)F:

ion formed,atom,proton affinity (kJ/mol)
CC(=O)ON(C(O)=[OH+])C(F)F,O,800.5
CC(=[OH+])ON(C(=O)O)C(F)F,O,784.4